Calculated proton affinities (gas phase, 298.15 K, machine-learned potential, ±0.5 kcal/mol)

CS(=O)(=O)OC=CCO

{"ion_formed": "CS(=O)(=O)OC=CC[OH2+]", "atom": "O", "proton_affinity_kcal_per_mol": 202.2}

CS(=O)(=O)OC=CCS

{"ion_formed": "CS(=O)(=[OH+])OC=CCS", "atom": "O", "proton_affinity_kcal_per_mol": 197.0}
{"ion_formed": "CS(=O)(=O)OC=CC[SH2+]", "atom": "S", "proton_affinity_kcal_per_mol": 190.0}
{"ion_formed": "CS(=O)(=O)[OH+]C=CCS", "atom": "O", "proton_affinity_kcal_per_mol": 185.7}

CS(=O)CC=CCl

{"ion_formed": "CS(=[OH+])CC=CCl", "atom": "O", "proton_affinity_kcal_per_mol": 211.8}

CSC=CCBr

{"ion_formed": "C[SH+]C=CCBr", "atom": "S", "proton_affinity_kcal_per_mol": 195.9}